Electron affinities of radicals, computed (gas phase, 298.15 K, machine-learned potential, ±2 kJ/mol):

| radical | anion | electron affinity (kJ/mol) |
| --- | --- | --- |
| [O]c1ccncc1C(F)(F)F | [O-]c1ccncc1C(F)(F)F | 345 |